# Calculated conformers (gas phase, atoms numbered as in the SMILES, hydrogens last, machine-learned potential, ±0.1 kcal/mol)

## CN(C)COCOCc1ccccc1

| conformer | shape | energy above the lowest (kcal/mol) |
| --- | --- | --- |
| 1 | C1-N2-C4-O5 63°; N2-C4-O5-C6 -172°; C4-O5-C6-O7 -70°; O5-C6-O7-C8 -67°; C6-O7-C8-C9 91° | 0.00 |
| 2 | C1-N2-C4-O5 167°; N2-C4-O5-C6 -71°; C4-O5-C6-O7 -68°; O5-C6-O7-C8 -60°; C6-O7-C8-C9 95° | 1.21 |
| 3 | C1-N2-C4-O5 167°; N2-C4-O5-C6 -68°; C4-O5-C6-O7 -67°; O5-C6-O7-C8 -67°; C6-O7-C8-C9 -179° | 1.38 |
| 4 | C1-N2-C4-O5 -63°; N2-C4-O5-C6 -115°; C4-O5-C6-O7 -73°; O5-C6-O7-C8 -66°; C6-O7-C8-C9 -179° | 1.77 |
| 5 | C1-N2-C4-O5 170°; N2-C4-O5-C6 -98°; C4-O5-C6-O7 61°; O5-C6-O7-C8 67°; C6-O7-C8-C9 -172° | 2.40 |

## O=C(O)C1(C(=O)O)CC[C@@H](Nc2ccncn2)CS[C@@](S)(Cl)C1

| conformer | shape | energy above the lowest (kcal/mol) |
| --- | --- | --- |
| 1 | O1-C2-O3-H24 -171°; O1-C2-C4-C5 136°; C2-C4-C5-O6 62°; C4-C5-O7-H25 178°; C9-C10-N11-C12 -166°; hydrogen bond O3-H···O6 1.87 Å | 0.00 |
| 2 | O1-C2-O3-H24 -2°; O1-C2-C4-C5 113°; C2-C4-C5-O6 -35°; C4-C5-O7-H25 176°; C9-C10-N11-C12 -74° | 0.07 |
| 3 | O1-C2-O3-H24 1°; O1-C2-C4-C5 -143°; C2-C4-C5-O6 -113°; C4-C5-O7-H25 -179°; C9-C10-N11-C12 -166° | 0.65 |
| 4 | O1-C2-O3-H24 -1°; O1-C2-C4-C5 108°; C2-C4-C5-O6 -96°; C4-C5-O7-H25 -179°; C9-C10-N11-C12 -163° | 1.40 |
| 5 | O1-C2-O3-H24 -1°; O1-C2-C4-C5 143°; C2-C4-C5-O6 119°; C4-C5-O7-H25 -179°; C9-C10-N11-C12 -156° | 3.27 |

## c1ccc(N[C@@H]2c3sncc3C[C@H]2S[C@@H]2CCCCSC2)cc1

| conformer | shape | energy above the lowest (kcal/mol) |
| --- | --- | --- |
| 1 | C3-C4-N5-C6 27°; C4-N5-C6-C7 -167°; C12-C13-S14-C15 -146°; C13-S14-C15-C16 -159° | 0.00 |
| 2 | C3-C4-N5-C6 143°; C4-N5-C6-C7 75°; C12-C13-S14-C15 -94°; C13-S14-C15-C16 -74° | 0.76 |
| 3 | C3-C4-N5-C6 17°; C4-N5-C6-C7 -84°; C12-C13-S14-C15 -75°; C13-S14-C15-C16 -147° | 2.18 |
| 4 | C3-C4-N5-C6 62°; C4-N5-C6-C7 179°; C12-C13-S14-C15 -173°; C13-S14-C15-C16 -172° | 2.22 |
| 5 | C3-C4-N5-C6 -160°; C4-N5-C6-C7 -164°; C12-C13-S14-C15 -120°; C13-S14-C15-C16 -65° | 2.85 |

## C=C[C@@]1(N(C)C)NCC[C@@H](C)[C@@H]1NC(=O)c1cnccc1CC

| conformer | shape | energy above the lowest (kcal/mol) |
| --- | --- | --- |
| 1 | C1-C2-C3-N4 -93°; C2-C3-N4-C5 63°; C10-C12-N13-C14 79°; C12-N13-C14-O15 -8°; N13-C14-C16-C17 -128°; C2 on C3 axial; N4 on C3 equatorial; C11 on C10 axial; N13 on C12 axial | 0.00 |
| 2 | C1-C2-C3-N4 20°; C2-C3-N4-C5 71°; C10-C12-N13-C14 101°; C12-N13-C14-O15 -10°; N13-C14-C16-C17 37°; C2 on C3 equatorial; N4 on C3 axial; C11 on C10 equatorial; N13 on C12 equatorial | 1.34 |
| 3 | C1-C2-C3-N4 16°; C2-C3-N4-C5 72°; C10-C12-N13-C14 103°; C12-N13-C14-O15 -14°; N13-C14-C16-C17 -46°; C2 on C3 equatorial; N4 on C3 axial; C11 on C10 equatorial; N13 on C12 equatorial | 1.68 |
| 4 | C1-C2-C3-N4 7°; C2-C3-N4-C5 -74°; C10-C12-N13-C14 104°; C12-N13-C14-O15 -6°; N13-C14-C16-C17 40°; C2 on C3 equatorial; N4 on C3 axial; C11 on C10 equatorial; N13 on C12 equatorial | 3.35 |
| 5 | C1-C2-C3-N4 96°; C2-C3-N4-C5 66°; C10-C12-N13-C14 104°; C12-N13-C14-O15 -8°; N13-C14-C16-C17 39° | 3.88 |